Calculated conformers (gas phase, atoms numbered as in the SMILES, hydrogens last, ±0.4 kJ/mol):

C=C(C)[C@@H]1C[C@@H]1/C=C\CC(C)=O

conformer: shape, ΔE (kJ/mol)
1: C1-C2-C4-C5 -26°; C5-C6-C7-C8 153°; C7-C8-C9-C10 73°; C8-C9-C10-C11 70°, 0.0
2: C1-C2-C4-C5 -26°; C5-C6-C7-C8 149°; C7-C8-C9-C10 75°; C8-C9-C10-C11 72°, 0.1
3: C1-C2-C4-C5 -27°; C5-C6-C7-C8 141°; C7-C8-C9-C10 -101°; C8-C9-C10-C11 80°, 0.7
4: C1-C2-C4-C5 -27°; C5-C6-C7-C8 146°; C7-C8-C9-C10 -76°; C8-C9-C10-C11 -69°, 1.0

C=C(C)[C@@H]1C[C@H]1/C=C/CC(C)=O

1: C1-C2-C4-C5 -21°; C5-C6-C7-C8 -148°; C7-C8-C9-C10 128°; C8-C9-C10-C11 -167°, 0.0
2: C1-C2-C4-C5 -20°; C5-C6-C7-C8 -146°; C7-C8-C9-C10 -128°; C8-C9-C10-C11 164°, 0.5
3: C1-C2-C4-C5 96°; C5-C6-C7-C8 -143°; C7-C8-C9-C10 130°; C8-C9-C10-C11 -168°, 2.5
4: C1-C2-C4-C5 -18°; C5-C6-C7-C8 -16°; C7-C8-C9-C10 -113°; C8-C9-C10-C11 85°, 3.7
5: C1-C2-C4-C5 -18°; C5-C6-C7-C8 95°; C7-C8-C9-C10 129°; C8-C9-C10-C11 -168°, 4.6

C=C(C)[C@@H]1C[C@@H]1/C=C/CF

1: C1-C2-C4-C5 -26°; C5-C6-C7-C8 146°; C7-C8-C9-F10 118°, 0.0
2: C1-C2-C4-C5 -27°; C5-C6-C7-C8 -4°; C7-C8-C9-F10 117°, 6.4
3: C1-C2-C4-C5 116°; C5-C6-C7-C8 146°; C7-C8-C9-F10 -117°, 7.8
4: C1-C2-C4-C5 117°; C5-C6-C7-C8 145°; C7-C8-C9-F10 117°, 8.1

C=C(C)[C@@H]1C[C@@H]1/C=C/c1ccc(OC)cc1

1: C1-C2-C4-C5 -27°; C5-C6-C7-C8 145°; C7-C8-C9-C10 175°; C11-C12-O13-C14 0°, 0.0
2: C1-C2-C4-C5 -25°; C5-C6-C7-C8 145°; C7-C8-C9-C10 -4°; C11-C12-O13-C14 -180°, 0.0
3: C1-C2-C4-C5 -26°; C5-C6-C7-C8 145°; C7-C8-C9-C10 166°; C11-C12-O13-C14 -179°, 0.9
4: C1-C2-C4-C5 -27°; C5-C6-C7-C8 146°; C7-C8-C9-C10 -175°; C11-C12-O13-C14 -180°, 0.9

C=C(C)[C@@H]1C[C@H]1/C=C\c1ccc(OC)cc1

1: C1-C2-C4-C5 -12°; C5-C6-C7-C8 -158°; C7-C8-C9-C10 -38°; C11-C12-O13-C14 0°, 0.0
2: C1-C2-C4-C5 -14°; C5-C6-C7-C8 -155°; C7-C8-C9-C10 -39°; C11-C12-O13-C14 -180°, 0.2
3: C1-C2-C4-C5 84°; C5-C6-C7-C8 -163°; C7-C8-C9-C10 -39°; C11-C12-O13-C14 -178°, 0.6
4: C1-C2-C4-C5 78°; C5-C6-C7-C8 -165°; C7-C8-C9-C10 -38°; C11-C12-O13-C14 180°, 0.6
5: C1-C2-C4-C5 79°; C5-C6-C7-C8 116°; C7-C8-C9-C10 29°; C11-C12-O13-C14 179°, 4.4

C=C(C)[C@@H]1C[C@@H]1/C=C\c1ccc([N+](=O)[O-])cc1

1: C1-C2-C4-C5 -27°; C5-C6-C7-C8 161°; C7-C8-C9-C10 38°; C11-C12-N13-O14 -1°, 0.0
2: C1-C2-C4-C5 -25°; C5-C6-C7-C8 136°; C7-C8-C9-C10 144°; C11-C12-N13-O14 2°, 0.0
3: C1-C2-C4-C5 -24°; C5-C6-C7-C8 130°; C7-C8-C9-C10 145°; C11-C12-N13-O14 1°, 0.0
4: C1-C2-C4-C5 -27°; C5-C6-C7-C8 158°; C7-C8-C9-C10 39°; C11-C12-N13-O14 178°, 0.1
5: C1-C2-C4-C5 114°; C5-C6-C7-C8 156°; C7-C8-C9-C10 -143°; C11-C12-N13-O14 179°, 7.3